## Conformers of CC(=O)C[C@H]1C=C(Cc2ccccc2)C1, computed (gas phase, atoms numbered as in the SMILES, hydrogens last, machine-learned potential, ±0.1 kcal/mol)

conformer	shape	ΔE (kcal/mol)
1	C1-C2-C4-C5 177°; C2-C4-C5-C6 -171°; C6-C7-C8-C9 1°; C7-C8-C9-C10 -85°	0.00
2	C1-C2-C4-C5 180°; C2-C4-C5-C6 -170°; C6-C7-C8-C9 3°; C7-C8-C9-C10 89°	0.01
3	C1-C2-C4-C5 -174°; C2-C4-C5-C6 70°; C6-C7-C8-C9 116°; C7-C8-C9-C10 -81°	0.11
4	C1-C2-C4-C5 -172°; C2-C4-C5-C6 69°; C6-C7-C8-C9 -118°; C7-C8-C9-C10 -115°	0.24
5	C1-C2-C4-C5 174°; C2-C4-C5-C6 -170°; C6-C7-C8-C9 -120°; C7-C8-C9-C10 -104°	0.44